**Bond lengths and angles (computed, gas phase, atoms numbered as in the SMILES, hydrogens last)**

**C[C@@H]1CCC[C@@H](NN)CC1**

| bond | length (Å) |
| --- | --- |
| C1-C2 | 1.524 |
| C2-C3 | 1.527 |
| C3-C4 | 1.527 |
| C4-C5 | 1.529 |
| C5-C6 | 1.527 |
| C6-N7 | 1.464 |
| N7-N8 | 1.426 |
| C6-C9 | 1.528 |
| C9-C10 | 1.530 |
| C10-C2 | 1.530 |

| angle | value (degrees) |
| --- | --- |
| C1-C2-C3 | 109.6 |
| C1-C2-C10 | 110.2 |
| C3-C2-C10 | 114.2 |
| C2-C3-C4 | 116.5 |
| C3-C4-C5 | 113.1 |
| C4-C5-C6 | 115.6 |
| C5-C6-N7 | 108.0 |
| C5-C6-C9 | 114.4 |
| N7-C6-C9 | 108.9 |
| C6-N7-N8 | 114.4 |
| C6-C9-C10 | 115.7 |
| C9-C10-C2 | 113.9 |

**C=C/C=C(/CC(C)=O)C(=O)F**

| bond | length (Å) |
| --- | --- |
| C1=C2 | 1.340 |
| C2-C3 | 1.450 |
| C3=C4 | 1.348 |
| C4-C5 | 1.498 |
| C5-C6 | 1.522 |
| C6-C7 | 1.504 |
| C6=O8 | 1.209 |
| C4-C9 | 1.476 |
| C9=O10 | 1.185 |
| C9-F11 | 1.358 |

| angle | value (degrees) |
| --- | --- |
| C1-C2-C3 | 120.7 |
| C2-C3-C4 | 128.5 |
| C3-C4-C5 | 121.5 |
| C3-C4-C9 | 121.4 |
| C5-C4-C9 | 117.1 |
| C4-C5-C6 | 112.5 |
| C5-C6-C7 | 116.2 |
| C5-C6-O8 | 121.3 |
| C7-C6-O8 | 122.5 |
| C4-C9-O10 | 130.2 |
| C4-C9-F11 | 110.5 |
| O10-C9-F11 | 119.3 |